**Computed reaction enthalpies from bond strengths (isolated molecules, 298.15 K, bond dissociation enthalpies in kJ/mol, ±2 kJ/mol)**

N#CC(O)(CCl)c1cccs1 + BrBr -> Brc1cccs1 + N#CC(O)(Br)CCl; broken C-C in N#CC(O)(CCl)c1cccs1 396, Br-Br in BrBr 192; formed C-Br in Brc1cccs1 350, C-Br in N#CC(O)(Br)CCl 226; ΔH 588 - 576 = 12 kJ/mol

CC(=O)OC=NC(=O)CCl + N -> NC=NC(=O)CCl + CC(=O)O; broken C-O in CC(=O)OC=NC(=O)CCl 398, N-H in N 449; formed C-N in NC=NC(=O)CCl 449, O-H in CC(=O)O 457; ΔH 847 - 906 = -59 kJ/mol

COP(=O)(OC)OCCC(=O)O + OO -> COO + COP(=O)(O)OCCC(=O)O; broken O-P in COP(=O)(OC)OCCC(=O)O 475, O-O in OO 210; formed O-O in COO 184, P-O in COP(=O)(O)OCCC(=O)O 528; ΔH 685 - 712 = -27 kJ/mol

COC(=O)c1ccncc1C(F)(F)F + OO -> COC(=O)c1ccncc1O + OC(F)(F)F; broken C-C in COC(=O)c1ccncc1C(F)(F)F 442, O-O in OO 210; formed C-O in COC(=O)c1ccncc1O 493, C-O in OC(F)(F)F 480; ΔH 652 - 973 = -321 kJ/mol